Calculated conformers (gas phase, atoms numbered as in the SMILES, hydrogens last, machine-learned potential, ±0.1 kcal/mol)

CS/C=C\S:

conformer: shape, ΔE (kcal/mol)
1: C1-S2-C3-C4 -150°; C3-C4-S5-H11 10°, 0.00
2: C1-S2-C3-C4 -148°; C3-C4-S5-H11 172°, 1.05
3: C1-S2-C3-C4 -178°; C3-C4-S5-H11 -180°, 1.24

C=C[C@H](C=O)OC(=O)CCC:

1: C1-C2-C3-C4 -104°; C2-C3-C4-O5 -111°; C2-C3-O6-C7 -170°; C3-O6-C7-O8 6°; O6-C7-C9-C10 -165°, 0.00
2: C1-C2-C3-C4 -105°; C2-C3-C4-O5 -110°; C2-C3-O6-C7 -170°; C3-O6-C7-O8 5°; O6-C7-C9-C10 179°, 0.18
3: C1-C2-C3-C4 119°; C2-C3-C4-O5 -119°; C2-C3-O6-C7 -164°; C3-O6-C7-O8 5°; O6-C7-C9-C10 74°, 0.48
4: C1-C2-C3-C4 -106°; C2-C3-C4-O5 -109°; C2-C3-O6-C7 -171°; C3-O6-C7-O8 6°; O6-C7-C9-C10 -57°, 0.64
5: C1-C2-C3-C4 12°; C2-C3-C4-O5 -112°; C2-C3-O6-C7 -164°; C3-O6-C7-O8 5°; O6-C7-C9-C10 74°, 1.34

C/N=C(/Br)CCCl:

1: N2-C3-C5-C6 113°; C3-C5-C6-Cl7 -63°, 0.00
2: N2-C3-C5-C6 -105°; C3-C5-C6-Cl7 -180°, 0.74
3: N2-C3-C5-C6 -83°; C3-C5-C6-Cl7 -68°, 3.37

CC[C@H]1[C@H]2CCCCN[C@H]2CCC[C@H]1OC:

1: C1-C2-C3-C4 70°; C13-C14-O15-C16 -167°, 0.00
2: C1-C2-C3-C4 69°; C13-C14-O15-C16 -81°, 0.67
3: C1-C2-C3-C4 150°; C13-C14-O15-C16 -68°, 3.40

CC[C@H]1[C@H]2CCCCN[C@H]2CCC[C@@H]1OC:

1: C1-C2-C3-C4 -59°; C13-C14-O15-C16 84°, 0.00
2: C1-C2-C3-C4 167°; C13-C14-O15-C16 159°, 0.88
3: C1-C2-C3-C4 59°; C13-C14-O15-C16 78°, 2.08
4: C1-C2-C3-C4 148°; C13-C14-O15-C16 71°, 2.21

CC[C@H]1[C@@H]2CCCCN[C@H]2CCC[C@H]1OC:

1: C1-C2-C3-C4 136°; C13-C14-O15-C16 -154°, 0.00
2: C1-C2-C3-C4 135°; C13-C14-O15-C16 -79°, 0.77
3: C1-C2-C3-C4 -60°; C13-C14-O15-C16 -78°, 0.80
4: C1-C2-C3-C4 63°; C13-C14-O15-C16 -170°, 0.99
5: C1-C2-C3-C4 142°; C13-C14-O15-C16 -156°, 1.24